# Electron affinities of radicals (computed, gas phase, 298.15 K, ±0.02 eV)

radical,anion,electron affinity (eV)
[CH2]C(=O)Nc1cc(N(C)C)[nH]n1,[CH2-]C(=O)Nc1cc(N(C)C)[nH]n1,1.728
CC(=O)NC1=N[N]C(N(C)C)=C1,CC(=O)Nc1cc(N(C)C)[n-]n1,2.271
CC(=O)OC[C](S)C(=O)NCS,CC(=O)OC[C-](S)C(=O)NCS,2.348
CC(=O)[N]c1cc(N(C)C)[nH]n1,CC(=O)[N-]c1cc(N(C)C)[nH]n1,2.452
[CH2]C(=O)OCC(S)C(=O)NCS,[CH2-]C(=O)OCC(S)C(=O)NCS,2.581
CC(=O)OCC(S)C(=O)NC[S],CC(=O)OCC(S)C(=O)NC[S-],2.902
CC(=O)OCC([S])C(=O)NCS,CC(=O)OCC([S-])C(=O)NCS,2.960
CC(=O)OCC(S)C(=O)[N]CS,CC(=O)OCC(S)C(=O)[N-]CS,3.602